# Heats of reaction (computed, isolated molecules, 298.15 K, from a machine-learned potential, ±0.7 kcal/mol)

reaction: ΔH (kcal/mol); Gibbs energy of reaction (kcal/mol)
N#CC(N)(CO)C[N+](=O)[O-] + methane, C → hydrogen cyanide, C#N + CC(N)(CO)C[N+](=O)[O-]: 3.6; 3.4
N#CC(N)(Cc1ccc(C(F)(F)F)cc1)C1CC1 + nitric acid, O[N+](=O)[O-] → N#CC(N)(Cc1ccc(C(F)(F)F)c([N+](=O)[O-])c1)C1CC1 + water, O: -22.0; -20.2
N#CC(N)(Cc1cccs1)Oc1ccccc1 + nitric acid, O[N+](=O)[O-] → N#CC(N)(Cc1ccc([N+](=O)[O-])s1)Oc1ccccc1 + water, O: -25.9; -24.4
N#CC(N)(Cl)CC1CO1 + methane, C → CC(N)(Cl)C#N + methyloxirane, CC1CO1: 2.9; 0.6
N#CC(N)(F)Cc1ccc(N)cc1 + chlorine, ClCl → N#CC(N)(F)C(Cl)c1ccc(N)cc1 + hydrogen chloride, Cl: -25.7; -24.8
N#CC(N)(N)CB(O)O + methane, C → CB(O)O + CC(N)(N)C#N: 4.9; 1.4